# Computed tautomeric equilibria (isolated molecules, 298.15 K, from a machine-learned potential, ±0.6 kcal/mol)

tautomer A: tautomer B | ΔH (A to B) (kcal/mol) | ΔG (A to B) (kcal/mol) | B at equilibrium (%)
O=C1N=C(O)NC1c1ccc(F)cc1: O=C1NC(=O)C(c2ccc(F)cc2)N1 | -17.8 | -17.9 | >99
Oc1nc(-c2ccc(F)cc2)c(O)[nH]1: O=C1NC(=O)C(c2ccc(F)cc2)N1 | -26.3 | -26.1 | >99
OC1=NC(c2ccc(F)cc2)C(O)=N1: O=C1NC(=O)C(c2ccc(F)cc2)N1 | -27.3 | -27.7 | >99
Oc1nc(O)c(-c2ccc(F)cc2)[nH]1: O=C1NC(=O)C(c2ccc(F)cc2)N1 | -22.1 | -22.1 | >99